Geometry (computed, gas phase, Å, at the energy minimum)

C=C[C@@H]1N[C@@H]2NCO[C@H](C=O)[C@]2(SC)S1, C9H14N2O2S2:

Rotational constants (GHz): 0.696, 0.433, 0.360

29
C=C[C@@H]1N[C@@H]2NCO[C@H](C=O)[C@]2(SC)S1
C -0.086 -0.920 4.099
C 0.379 -0.958 2.852
C -0.509 -0.859 1.655
N -0.221 -1.850 0.622
C 0.416 -1.269 -0.537
N 1.853 -1.205 -0.357
C 2.482 -0.414 -1.369
O 2.017 0.931 -1.404
C 0.648 0.986 -1.728
C 0.299 2.460 -1.683
O -0.513 2.985 -2.402
C -0.227 0.139 -0.771
S -1.862 -0.225 -1.508
C -2.856 1.240 -1.180
S -0.292 0.823 0.896
H -1.146 -0.830 4.297
H 0.577 -0.976 4.950
H 1.441 -1.054 2.663
H -1.547 -0.958 1.969
H -1.094 -2.260 0.324
H 0.215 -1.899 -1.408
H 2.062 -0.814 0.554
H 3.549 -0.354 -1.184
H 2.300 -0.882 -2.342
H 0.467 0.611 -2.742
H 0.867 3.027 -0.928
H -2.598 2.054 -1.849
H -3.885 0.932 -1.349
H -2.736 1.540 -0.141

C=C[C@@H]1NC[C@@]2(NC(C)=O)CC[C@@H]12, C10H16N2O:

Rotational constants (GHz): 1.237, 0.617, 0.520

29
C=C[C@@H]1NC[C@@]2(NC(C)=O)CC[C@@H]12
C 1.809 -1.116 -2.674
C 0.859 -1.626 -1.893
C -0.495 -1.011 -1.663
N -0.571 0.351 -2.216
C -0.036 1.225 -1.172
C -0.411 0.607 0.181
N 0.621 0.864 1.155
C 0.637 0.297 2.390
C 1.857 0.599 3.226
O -0.262 -0.422 2.792
C -1.871 0.883 0.612
C -2.265 -0.549 0.184
C -0.795 -0.869 -0.167
H 1.640 -0.195 -3.215
H 2.759 -1.617 -2.792
H 1.038 -2.555 -1.363
H -1.250 -1.633 -2.150
H -1.541 0.584 -2.383
H 1.053 1.253 -1.266
H -0.417 2.238 -1.291
H 1.436 1.371 0.859
H 2.526 -0.260 3.189
H 2.398 1.480 2.885
H 1.545 0.737 4.257
H -1.970 1.054 1.678
H -2.348 1.697 0.063
H -2.939 -0.598 -0.672
H -2.668 -1.155 0.990
H -0.339 -1.634 0.454

C=C[C@@H]1NCC[C@@H](C(=O)N[C@@H]2CS[C@@H]3[C@H]2CNC[C@@H]3C(C)C)O1, C17H29N3O2S:

Rotational constants (GHz): 0.413, 0.123, 0.117

52
C=C[C@@H]1NCC[C@@H](C(=O)N[C@@H]2CS[C@@H]3[C@H]2CNC[C@@H]3C(C)C)O1
C 1.337 3.517 4.325
C 1.815 2.329 4.686
C 1.505 1.034 3.977
N 2.617 0.125 4.067
C 3.715 0.510 3.179
C 3.237 0.694 1.745
C 2.077 1.679 1.748
C 1.498 1.848 0.355
O 2.220 2.157 -0.582
N 0.171 1.651 0.245
C -0.503 1.759 -1.034
C -2.006 1.876 -0.805
S -2.639 0.173 -0.637
C -1.067 -0.612 -1.182
C -0.291 0.506 -1.883
C -0.771 0.718 -3.321
N -0.860 -0.500 -4.114
C -1.708 -1.489 -3.456
C -1.220 -1.858 -2.057
C -2.001 -3.006 -1.386
C -1.458 -4.356 -1.848
C -3.510 -2.958 -1.621
O 1.047 1.256 2.635
H 0.713 3.626 3.448
H 1.559 4.404 4.900
H 2.432 2.225 5.570
H 0.654 0.561 4.467
H 2.298 -0.802 3.817
H 4.495 -0.246 3.246
H 4.136 1.447 3.551
H 4.023 1.076 1.096
H 2.895 -0.262 1.341
H 2.450 2.663 2.051
H -0.324 1.336 1.064
H -0.109 2.640 -1.544
H -2.489 2.361 -1.650
H -2.231 2.443 0.095
H -0.535 -0.902 -0.273
H 0.774 0.256 -1.896
H -0.102 1.419 -3.823
H -1.767 1.167 -3.319
H 0.067 -0.886 -4.245
H -2.715 -1.071 -3.401
H -1.758 -2.377 -4.087
H -0.189 -2.218 -2.178
H -1.823 -2.927 -0.308
H -0.399 -4.460 -1.611
H -1.995 -5.175 -1.370
H -1.575 -4.472 -2.927
H -3.744 -3.138 -2.671
H -3.999 -3.739 -1.038
H -3.947 -2.003 -1.339

C=C[C@@H]1NCC[C@@H](C(=O)N[C@H]2CS[C@@H]3[C@@H]2CNC[C@H]3C(C)C)O1, C17H29N3O2S:

Rotational constants (GHz): 0.511, 0.111, 0.101

52
C=C[C@@H]1NCC[C@@H](C(=O)N[C@H]2CS[C@@H]3[C@@H]2CNC[C@H]3C(C)C)O1
C 4.943 -0.339 -2.463
C 5.058 0.200 -1.253
C 4.397 -0.329 -0.021
N 5.377 -0.646 0.998
C 4.696 -0.996 2.243
C 3.873 -2.242 1.972
C 2.960 -2.025 0.775
C 1.727 -1.181 1.131
O 1.233 -1.198 2.246
N 1.221 -0.478 0.093
C 0.056 0.368 0.220
C 0.231 1.664 -0.576
S -1.443 2.300 -0.928
C -2.270 0.847 -0.182
C -1.236 -0.263 -0.279
C -1.729 -1.495 0.465
N -3.020 -1.947 -0.044
C -4.013 -0.881 -0.068
C -3.598 0.418 -0.790
C -4.738 1.451 -0.712
C -4.693 2.463 -1.852
C -4.803 2.176 0.631
O 3.655 -1.488 -0.347
H 5.446 0.100 -3.312
H 4.354 -1.230 -2.620
H 5.657 1.091 -1.103
H 3.684 0.429 0.355
H 5.995 0.144 1.129
H 5.439 -1.190 3.013
H 4.038 -0.189 2.597
H 3.261 -2.503 2.833
H 4.547 -3.066 1.743
H 2.574 -2.986 0.431
H 1.718 -0.531 -0.781
H -0.053 0.588 1.283
H 0.806 2.404 -0.025
H 0.734 1.460 -1.521
H -2.432 1.069 0.878
H -1.105 -0.519 -1.339
H -1.836 -1.262 1.528
H -1.011 -2.311 0.387
H -2.898 -2.312 -0.981
H -4.920 -1.271 -0.531
H -4.261 -0.642 0.970
H -3.425 0.179 -1.846
H -5.667 0.880 -0.825
H -5.575 3.104 -1.824
H -3.816 3.105 -1.783
H -4.667 1.964 -2.821
H -5.703 2.788 0.680
H -4.826 1.485 1.474
H -3.945 2.838 0.755

C=C[C@@H]1NCC[C@@H](C(=O)N[C@H]2CS[C@H]3[C@H]2CNC[C@@H]3C(C)C)O1, C17H29N3O2S:

Rotational constants (GHz): 0.362, 0.141, 0.128

52
C=C[C@@H]1NCC[C@@H](C(=O)N[C@H]2CS[C@H]3[C@H]2CNC[C@@H]3C(C)C)O1
C -0.729 5.010 0.437
C -0.025 3.884 0.534
C 1.303 3.633 -0.118
N 1.571 4.551 -1.188
C 2.563 3.998 -2.107
C 2.054 2.719 -2.792
C 0.994 2.083 -1.887
C 0.822 0.611 -2.210
O 0.441 0.263 -3.318
N 1.137 -0.238 -1.213
C 1.044 -1.675 -1.372
C 2.096 -2.367 -0.511
S 1.395 -2.482 1.178
C -0.287 -1.996 0.638
C -0.288 -2.229 -0.869
C -1.570 -1.677 -1.476
N -2.751 -2.275 -0.858
C -2.735 -2.170 0.595
C -1.467 -2.695 1.299
C -1.593 -2.508 2.822
C -0.753 -3.510 3.609
C -1.287 -1.086 3.283
O 1.373 2.244 -0.532
H -1.676 5.114 0.946
H -0.369 5.859 -0.128
H -0.390 3.059 1.133
H 2.104 3.707 0.621
H 0.713 4.752 -1.688
H 3.456 3.781 -1.521
H 2.831 4.758 -2.838
H 2.874 2.017 -2.949
H 1.613 2.928 -3.766
H 0.017 2.546 -2.062
H 1.422 0.163 -0.334
H 1.189 -1.889 -2.431
H 2.288 -3.370 -0.886
H 3.030 -1.811 -0.484
H -0.390 -0.922 0.815
H -0.265 -3.312 -1.043
H -1.616 -0.596 -1.325
H -1.601 -1.851 -2.551
H -2.803 -3.251 -1.121
H -2.869 -1.114 0.849
H -3.603 -2.703 0.984
H -1.385 -3.769 1.092
H -2.643 -2.713 3.062
H 0.313 -3.344 3.459
H -0.977 -4.533 3.307
H -0.957 -3.418 4.676
H -0.229 -0.851 3.147
H -1.512 -0.981 4.345
H -1.874 -0.341 2.746

C=C[C@@H]1NCC[C@@H](C(C)=O)C[C@@H]2CSC[C@H](O)[C@H]21, C14H23NO2S:

Rotational constants (GHz): 0.476, 0.312, 0.211

41
C=C[C@@H]1NCC[C@@H](C(C)=O)C[C@@H]2CSC[C@H](O)[C@H]21
C -2.117 -3.619 0.580
C -1.580 -2.621 -0.127
C -1.096 -1.332 0.482
N -1.961 -0.247 -0.010
C -1.754 0.190 -1.395
C -1.230 1.620 -1.463
C 0.134 1.826 -0.800
C 0.640 3.237 -1.030
C -0.265 4.379 -0.633
O 1.738 3.441 -1.503
C 0.110 1.541 0.722
C 0.801 0.227 1.143
C 2.306 0.497 1.146
S 3.275 -0.834 1.864
C 2.741 -2.060 0.674
C 1.240 -2.276 0.668
O 1.069 -3.301 -0.307
C 0.410 -1.022 0.311
H -2.528 -4.496 0.100
H -2.159 -3.576 1.661
H -1.555 -2.683 -1.210
H -1.270 -1.399 1.562
H -2.918 -0.545 0.112
H -1.074 -0.478 -1.929
H -2.704 0.148 -1.930
H -1.964 2.271 -0.983
H -1.169 1.916 -2.515
H 0.872 1.187 -1.288
H -1.030 4.510 -1.400
H -0.777 4.172 0.306
H 0.316 5.293 -0.557
H 0.638 2.342 1.246
H -0.918 1.555 1.071
H 0.515 0.027 2.181
H 2.673 0.702 0.137
H 2.510 1.380 1.751
H 3.068 -1.769 -0.327
H 3.224 -3.003 0.923
H 0.937 -2.637 1.659
H 0.225 -3.730 -0.149
H 0.629 -0.834 -0.744